**Reaction enthalpies from bond strengths, calculated (isolated molecules, 298.15 K, bond dissociation enthalpies in kJ/mol, machine-learned potential, ±2 kJ/mol)**

CCC1CCOC1 + bromine (BrBr) -> BrC1CCOC1 + bromoethane (CCBr): ΔH -30 kJ/mol
  broken: C-C in CCC1CCOC1 362, Br-Br in bromine (BrBr) 192
  formed: C-Br in BrC1CCOC1 288, C-Br in bromoethane (CCBr) 296

C=COC(C=C)C1CO1 + hydrogen peroxide (OO) -> water (O) + C=CC(OC=CO)C1CO1: ΔH -278 kJ/mol
  broken: H-C in C=COC(C=C)C1CO1 472, O-O in hydrogen peroxide (OO) 210
  formed: H-O in water (O) 496, C-O in C=CC(OC=CO)C1CO1 464

Fc1ccc(S)s1 + hydrogen bromide (Br) -> Sc1ccc(Br)s1 + hydrogen fluoride (F): ΔH -36 kJ/mol
  broken: C-F in Fc1ccc(S)s1 516, Br-H in hydrogen bromide (Br) 365
  formed: C-Br in Sc1ccc(Br)s1 347, F-H in hydrogen fluoride (F) 570